Reaction enthalpies from bond strengths (calculated, isolated molecules, 298.15 K, bond dissociation enthalpies in kJ/mol, machine-learned potential, ±1.9 kJ/mol)

C=CC=C(C)O + BrBr (bromine) → CC(O)=CBr + C=CBr; broken C-C in C=CC=C(C)O 490.6, Br-Br in BrBr (bromine) 192.5; formed C-Br in CC(O)=CBr 353.4, C-Br in C=CBr 333.9; ΔH 683.1 - 687.3 = -4.2 kJ/mol